**Deprotonation enthalpies (computed, gas phase, 298.15 K, machine-learned potential, ±2 kJ/mol)**

OCC(Br)C1CO1:

| ion formed | atom | deprotonation enthalpy (kJ/mol) |
| --- | --- | --- |
| [O-]CC(Br)C1CO1 | O | 1511 |

NCc1ccc(C(=O)O)cc1Cl:

| ion formed | atom | deprotonation enthalpy (kJ/mol) |
| --- | --- | --- |
| NCc1ccc(C(=O)[O-])cc1Cl | O | 1399 |
| [NH-]Cc1ccc(C(=O)O)cc1Cl | N | 1593 |